Computed electron affinities of radicals (isolated molecules, 298.15 K, machine-learned potential, ±1.9 kJ/mol)

| radical | anion | electron affinity (kJ/mol) |
| --- | --- | --- |
| [CH2]C(=O)N=C[N+](=O)[O-] | [CH2-]C(=O)N=C[N+](=O)[O-] | 281.5 |
| O=C([CH]O)C(O)CCl | O=C([CH-]O)C(O)CCl | 202.9 |
| [O]CC(=O)C(O)CCl | O=C(C[O-])C(O)CCl | 276.6 |
| [O]C(CCl)C(=O)CO | O=C(CO)C([O-])CCl | 317.9 |